Computed forces (±0.009 eV/Å), one bond to hydrogen stretched or pressed. Atoms in the order of the SMILES, hydrogens last

molecule                 bond    relaxed length (Å)  length (Å)  force on H, away from its neighbour (eV/Å)  energy above the relaxed shape (eV)
CC(=O)CC/C(=N/O)c1cccs1  C5–H20  1.092               1.420       -4.366                                      0.975